# Computed acidities (gas phase, 298.15 K, ±0.6 kcal/mol)

## CN(C)C1CCC(S(C)(=O)=O)CC1S(C)(=O)=O

ion formed	atom	deprotonation enthalpy (kcal/mol)
CN(C)C1CCC(S(C)(=O)=O)C[C-]1S(C)(=O)=O	C	356.5
[CH2-]S(=O)(=O)C1CCC(N(C)C)C(S(C)(=O)=O)C1	C	358.4
[CH2-]S(=O)(=O)C1CC(S(C)(=O)=O)CCC1N(C)C	C	359.5
CN(C)C1CC[C-](S(C)(=O)=O)CC1S(C)(=O)=O	C	360.4

## CC(C)(C)N1CC(S)CC1=O

ion formed	atom	deprotonation enthalpy (kcal/mol)
CC(C)(C)N1CC([S-])CC1=O	S	342.7
CC(C)(C)N1CC(S)[CH-]C1=O	C	363.2

## O=C(CC1CC1)Nc1cccc(O)c1

ion formed	atom	deprotonation enthalpy (kcal/mol)
O=C(CC1CC1)Nc1cccc([O-])c1	O	343.0
O=C(CC1CC1)[N-]c1cccc(O)c1	N	346.5
O=C([CH-]C1CC1)Nc1cccc(O)c1	C	363.5

## CCc1nc2ccc(Cc3ccccc3)cc2[nH]1

ion formed	atom	deprotonation enthalpy (kcal/mol)
CCc1nc2ccc(Cc3ccccc3)cc2[n-]1	N	339.6